Calculated bond strengths (isolated molecules, 298.15 K, ±0.02 eV)

**NC1CCC(c2ccc([N+](=O)[O-])cc2)CC1**

bond	radicals formed	bond dissociation enthalpy (eV)
C-N	[NH2] (amino radical) + O=[N+]([O-])c1ccc(C2CC[CH]CC2)cc1	3.765
C-C	NC1CC[CH]CC1 + O=[N+]([O-])c1cc[c]cc1	4.490
N-H	[NH]C1CCC(c2ccc([N+](=O)[O-])cc2)CC1 + [H] (hydrogen atom)	4.374
C-H	N[C]1CCC(c2ccc([N+](=O)[O-])cc2)CC1 + [H] (hydrogen atom)	3.949
C-H	NC1[CH]CC(c2ccc([N+](=O)[O-])cc2)CC1 + [H] (hydrogen atom)	4.330
C-H	NC1C[CH]C(c2ccc([N+](=O)[O-])cc2)CC1 + [H] (hydrogen atom)	4.299
C-H	NC1CC[C](c2ccc([N+](=O)[O-])cc2)CC1 + [H] (hydrogen atom)	3.791
C-H	NC1CCC(c2[c]cc([N+](=O)[O-])cc2)CC1 + [H] (hydrogen atom)	4.884
C-H	NC1CCC(c2c[c]c([N+](=O)[O-])cc2)CC1 + [H] (hydrogen atom)	4.996
C-N	NC1CCC(c2cc[c]cc2)CC1 + O=[N+][O-]	3.232

**NC1CCC(c2ccccc2)CC1**

bond	radicals formed	bond dissociation enthalpy (eV)
C-N	[NH2] (amino radical) + [CH]1CCC(c2ccccc2)CC1	3.765
C-C	NC1CC[CH]CC1 + [c]1ccccc1 (phenyl radical)	4.426
N-H	[NH]C1CCC(c2ccccc2)CC1 + [H] (hydrogen atom)	4.364
C-H	N[C]1CCC(c2ccccc2)CC1 + [H] (hydrogen atom)	3.953
C-H	NC1[CH]CC(c2ccccc2)CC1 + [H] (hydrogen atom)	4.332
C-H	NC1C[CH]C(c2ccccc2)CC1 + [H] (hydrogen atom)	4.288
C-H	NC1CC[C](c2ccccc2)CC1 + [H] (hydrogen atom)	3.853
C-H	NC1CCC(c2[c]cccc2)CC1 + [H] (hydrogen atom)	4.849
C-H	NC1CCC(c2c[c]ccc2)CC1 + [H] (hydrogen atom)	4.871
C-H	NC1CCC(c2cc[c]cc2)CC1 + [H] (hydrogen atom)	4.894

**NC1CCC(c2cccs2)CC1**

bond	radicals formed	bond dissociation enthalpy (eV)
C-N	[NH2] (amino radical) + [CH]1CCC(c2cccs2)CC1	3.769
C-C	NC1CC[CH]CC1 + [c]1cccs1	4.678
N-H	[NH]C1CCC(c2cccs2)CC1 + [H] (hydrogen atom)	4.366
C-H	N[C]1CCC(c2cccs2)CC1 + [H] (hydrogen atom)	3.956
C-H	NC1[CH]CC(c2cccs2)CC1 + [H] (hydrogen atom)	4.349
C-H	NC1C[CH]C(c2cccs2)CC1 + [H] (hydrogen atom)	4.332
C-H	NC1CC[C](c2cccs2)CC1 + [H] (hydrogen atom)	3.642
C-H	NC1CCC(c2[c]ccs2)CC1 + [H] (hydrogen atom)	4.998
C-H	NC1CCC(c2c[c]cs2)CC1 + [H] (hydrogen atom)	4.996
C-H	NC1CCC(c2cc[c]s2)CC1 + [H] (hydrogen atom)	5.092

**NC1CCCCC1 (aminocyclohexane)**

bond	radicals formed	bond dissociation enthalpy (eV)
C-N	[NH2] (amino radical) + [CH]1CCCCC1	3.763
N-H	[NH]C1CCCCC1 + [H] (hydrogen atom)	4.360
C-H	N[C]1CCCCC1 + [H] (hydrogen atom)	3.953
C-H	NC1[CH]CCCC1 + [H] (hydrogen atom)	4.328
C-H	NC1C[CH]CCC1 + [H] (hydrogen atom)	4.291
C-H	NC1CC[CH]CC1 + [H] (hydrogen atom)	4.298

**NCC1CCC(B(O)O)CC1**

bond	radicals formed	bond dissociation enthalpy (eV)
C-N	[NH2] (amino radical) + [CH2]C1CCC(B(O)O)CC1	3.714
C-C	[CH2]N + OB(O)C1CC[CH]CC1	3.530
C-B	NCC1CC[CH]CC1 + O[B]O	4.332
B-O	NCC1CCC([B]O)CC1 + [OH] (hydroxyl radical)	6.446
N-H	[NH]CC1CCC(B(O)O)CC1 + [H] (hydrogen atom)	4.300
C-H	N[CH]C1CCC(B(O)O)CC1 + [H] (hydrogen atom)	3.991
C-H	NC[C]1CCC(B(O)O)CC1 + [H] (hydrogen atom)	4.229
C-H	NCC1[CH]CC(B(O)O)CC1 + [H] (hydrogen atom)	4.297
C-H	NCC1C[CH]C(B(O)O)CC1 + [H] (hydrogen atom)	4.243
C-H	NCC1CC[C](B(O)O)CC1 + [H] (hydrogen atom)	3.917
O-H	NCC1CCC(B([O])O)CC1 + [H] (hydrogen atom)	4.908

**NCC1CCC(C(=O)O)CC1**

bond	radicals formed	bond dissociation enthalpy (eV)
C-N	[NH2] (amino radical) + [CH2]C1CCC(C(=O)O)CC1	3.725
C-C	[CH2]N + O=C(O)C1CC[CH]CC1	3.547
C-C	NCC1CC[CH]CC1 + O=[C]O	3.999
C-O	NCC1CCC([C]=O)CC1 + [OH] (hydroxyl radical)	4.731
N-H	[NH]CC1CCC(C(=O)O)CC1 + [H] (hydrogen atom)	4.302
C-H	N[CH]C1CCC(C(=O)O)CC1 + [H] (hydrogen atom)	4.006
C-H	NC[C]1CCC(C(=O)O)CC1 + [H] (hydrogen atom)	4.236
C-H	NCC1[CH]CC(C(=O)O)CC1 + [H] (hydrogen atom)	4.301
C-H	NCC1C[CH]C(C(=O)O)CC1 + [H] (hydrogen atom)	4.322
C-H	NCC1CC[C](C(=O)O)CC1 + [H] (hydrogen atom)	3.947
O-H	NCC1CCC(C([O])=O)CC1 + [H] (hydrogen atom)	4.735

**NCC1CCC(C(N)=O)CC1**

bond	radicals formed	bond dissociation enthalpy (eV)
C-N	[NH2] (amino radical) + [CH2]C1CCC(C(N)=O)CC1	3.708
C-C	[CH2]N + NC(=O)C1CC[CH]CC1	3.547
C-C	NCC1CC[CH]CC1 + N[C]=O	3.753
C-N	NCC1CCC([C]=O)CC1 + [NH2] (amino radical)	4.258
N-H	[NH]CC1CCC(C(N)=O)CC1 + [H] (hydrogen atom)	4.303
C-H	N[CH]C1CCC(C(N)=O)CC1 + [H] (hydrogen atom)	3.995
C-H	NC[C]1CCC(C(N)=O)CC1 + [H] (hydrogen atom)	4.237
C-H	NCC1[CH]CC(C(N)=O)CC1 + [H] (hydrogen atom)	4.295
C-H	NCC1C[CH]C(C(N)=O)CC1 + [H] (hydrogen atom)	4.324
C-H	NCC1CC[C](C(N)=O)CC1 + [H] (hydrogen atom)	4.026
N-H	[NH]C(=O)C1CCC(CN)CC1 + [H] (hydrogen atom)	4.837

**NCC1CCC(CO)CC1**

bond	radicals formed	bond dissociation enthalpy (eV)
C-N	[NH2] (amino radical) + [CH2]C1CCC(CO)CC1	3.703
C-C	[CH2]N + OCC1CC[CH]CC1	3.533
C-C	NCC1CC[CH]CC1 + [CH2]O	3.726
C-O	[CH2]C1CCC(CN)CC1 + [OH] (hydroxyl radical)	4.093
N-H	[NH]CC1CCC(CO)CC1 + [H] (hydrogen atom)	4.322
C-H	N[CH]C1CCC(CO)CC1 + [H] (hydrogen atom)	3.997
C-H	NC[C]1CCC(CO)CC1 + [H] (hydrogen atom)	4.230
C-H	NCC1[CH]CC(CO)CC1 + [H] (hydrogen atom)	4.300
C-H	NCC1C[CH]C(CO)CC1 + [H] (hydrogen atom)	4.294
C-H	NCC1CC[C](CO)CC1 + [H] (hydrogen atom)	4.230
C-H	NCC1CCC([CH]O)CC1 + [H] (hydrogen atom)	4.127
O-H	NCC1CCC(C[O])CC1 + [H] (hydrogen atom)	4.526